## Computed conformers of Cc1ncc([C@@H](O)/C(S)=N/O)nn1 (isolated molecules, atoms numbered as in the SMILES, hydrogens last, ±0.1 kcal/mol)

conformer	shape	energy above the lowest (kcal/mol)
1	C4-C5-C6-O7 -176°; C5-C6-O7-H19 -9°; C5-C6-C8-S9 -78°; C6-C8-S9-H20 -15°; C8-N10-O11-H21 -175°; hydrogen bond O7-H···N12 1.96 Å	0.00
2	C4-C5-C6-O7 180°; C5-C6-O7-H19 0°; C5-C6-C8-S9 -84°; C6-C8-S9-H20 167°; C8-N10-O11-H21 -178°; hydrogen bond O7-H···N12 1.97 Å	0.57
3	C4-C5-C6-O7 -25°; C5-C6-O7-H19 128°; C5-C6-C8-S9 62°; C6-C8-S9-H20 -6°; C8-N10-O11-H21 180°; hydrogen bond O7-H···N10 1.98 Å	0.59
4	C4-C5-C6-O7 -21°; C5-C6-O7-H19 -180°; C5-C6-C8-S9 -65°; C6-C8-S9-H20 172°; C8-N10-O11-H21 177°	3.33